# Electron affinities of radicals (calculated, gas phase, 298.15 K, ±0.5 kcal/mol)

radical	anion	electron affinity (kcal/mol)
CP(C)CP([O])(=O)O	CP(C)CP(=O)([O-])O	100.3